Calculated bond lengths and angles of O=P(O)(O)O[C@@H]([SiH3])CO (gas phase, atoms numbered as in the SMILES, hydrogens last)

bond: length (Å)
O1=P2: 1.464
P2-O3: 1.577
P2-O4: 1.568
P2-O5: 1.577
O5-C6: 1.450
C6-Si7: 1.894
C6-C8: 1.517
C8-O9: 1.423

angle: value (degrees)
O1-P2-O3: 115.1
O1-P2-O4: 115.1
O1-P2-O5: 115.3
O3-P2-O4: 103.1
O3-P2-O5: 105.7
O4-P2-O5: 100.9
P2-O5-C6: 121.6
O5-C6-Si7: 105.3
O5-C6-C8: 112.0
Si7-C6-C8: 113.3
C6-C8-O9: 112.5